Conformers of N#CC/C=C/C(=O)CO (computed, isolated molecules, atoms numbered as in the SMILES, hydrogens last, machine-learned potential, ±0.4 kJ/mol)

conformer: shape, energy above the lowest (kJ/mol)
1: C2-C3-C4-C5 0°; C4-C5-C6-O7 0°; C5-C6-C8-O9 180°; C6-C8-O9-H16 0°; hydrogen bond O9-H···O7 2.03 Å, 0.00
2: C2-C3-C4-C5 1°; C4-C5-C6-O7 -180°; C5-C6-C8-O9 179°; C6-C8-O9-H16 1°; hydrogen bond O9-H···O7 2.00 Å, 5.08
3: C2-C3-C4-C5 -123°; C4-C5-C6-O7 4°; C5-C6-C8-O9 180°; C6-C8-O9-H16 0°; hydrogen bond O9-H···O7 2.03 Å, 7.05
4: C2-C3-C4-C5 124°; C4-C5-C6-O7 -180°; C5-C6-C8-O9 180°; C6-C8-O9-H16 -1°; hydrogen bond O9-H···O7 2.00 Å, 7.68
5: C2-C3-C4-C5 1°; C4-C5-C6-O7 1°; C5-C6-C8-O9 5°; C6-C8-O9-H16 180°, 17.46